Bond strengths, computed (gas phase, 298.15 K, some bonds left out, ±0.02 eV)

C=Cc1nnns1:

bond,radicals formed,bond dissociation enthalpy (eV)
C-C,[CH]=C + [c]1nnns1,5.239
C-H,[CH]=Cc1nnns1 + [H],4.846

C=Cc1scc(C)c1O:

bond,radicals formed,bond dissociation enthalpy (eV)
C-C,[CH]=C + Cc1cs[c]c1O,5.330
C-H,C=Cc1s[c]c(C)c1O + [H],5.097
C-O,C=Cc1[c]c(C)cs1 + [OH],4.843
C-H,[CH]=Cc1scc(C)c1O + [H],4.720
C-C,C=Cc1sc[c]c1O + [CH3],4.641
C-H,C=[C]c1scc(C)c1O + [H],4.341
C-H,[CH2]c1csc(C=C)c1O + [H],3.884
O-H,C=Cc1scc(C)c1[O] + [H],3.292

C=Cc1scnc1F:

bond,radicals formed,bond dissociation enthalpy (eV)
C-F,C=Cc1[c]ncs1 + [F],5.522
C-C,[CH]=C + Fc1[c]scn1,5.423
C-H,C=Cc1s[c]nc1F + [H],4.875
C-H,[CH]=Cc1scnc1F + [H],4.849
C-H,C=[C]c1scnc1F + [H],4.487

C=Cc1snnc1F:

bond,radicals formed,bond dissociation enthalpy (eV)
C-F,C=Cc1[c]nns1 + [F],5.498
C-C,[CH]=C + Fc1[c]snn1,5.379
C-H,[CH]=Cc1snnc1F + [H],4.856

C=Cn1ccnn1:

bond,radicals formed,bond dissociation enthalpy (eV)
C-H,C=Cn1[c]cnn1 + [H],5.252
C-H,C=Cn1c[c]nn1 + [H],5.194
C-H,[CH]=Cn1ccnn1 + [H],4.898
C-H,C=[C]n1ccnn1 + [H],4.859
C-N,[CH]=C + C1=CN=N[N]1,4.673

C=Cn1cncc1SC:

bond,radicals formed,bond dissociation enthalpy (eV)
C-H,C=Cn1cn[c]c1SC + [H],5.114
C-H,C=Cn1[c]ncc1SC + [H],5.015
C-H,[CH]=Cn1cncc1SC + [H],4.953
C-H,C=[C]n1cncc1SC + [H],4.771
C-H,[CH2]Sc1cncn1C=C + [H],4.144
C-S,C=Cn1[c]cnc1 + C[S],4.078
C-N,[CH]=C + CSC1=CN=C[N]1,3.767
C-S,C=Cn1cncc1[S] + [CH3],2.600

C=Cn1cnnc1:

bond,radicals formed,bond dissociation enthalpy (eV)
C-H,C=Cn1[c]nnc1 + [H],5.129
C-H,[CH]=Cn1cnnc1 + [H],4.904
C-H,C=[C]n1cnnc1 + [H],4.780
C-N,[CH]=C + C1=NN=C[N]1,4.357

C=Cn1cnnn1:

bond,radicals formed,bond dissociation enthalpy (eV)
C-H,C=Cn1[c]nnn1 + [H],5.236
C-H,[CH]=Cn1cnnn1 + [H],4.906
C-H,C=[C]n1cnnn1 + [H],4.871
C-N,[CH]=C + C1=NN=N[N]1,4.777